**Dissociation curves (computed, isolated molecules, molecules kept rigid in the shapes that they have in contact, zero with the same shapes far apart, ±0.4 kJ/mol)**

CCN(C)C and pyrrole (c1cc[nH]c1), N···H

| distance (Å) | interaction energy (kJ/mol) |
| --- | --- |
| 1.55 | -15 |
| 1.75 | -33 |
| 1.95 | -37 |
| 2.15 | -35 |
| 2.35 | -31 |
| 2.65 | -23 |
| 2.95 | -17 |
| 3.45 | -10 |
| 3.95 | -6 |
| 4.95 | -3 |
| 5.95 | -1 |
| 7.95 | 0 |

FCS and methanethiol (CS), S···S

| distance (Å) | interaction energy (kJ/mol) |
| --- | --- |
| 3.48 | -11 |
| 3.68 | -18 |
| 3.88 | -19 |
| 4.08 | -18 |
| 4.28 | -16 |
| 4.58 | -13 |
| 4.88 | -10 |
| 5.38 | -6 |
| 5.88 | -4 |
| 6.88 | -2 |
| 7.88 | -1 |
| 9.88 | 0 |

N#CCCCO and acetylene (C#C), C···C

| distance (Å) | interaction energy (kJ/mol) |
| --- | --- |
| 3.01 | -9 |
| 3.21 | -15 |
| 3.41 | -17 |
| 3.61 | -16 |
| 3.81 | -14 |
| 4.11 | -11 |
| 4.41 | -8 |
| 4.91 | -4 |
| 5.41 | -2 |
| 6.41 | -1 |
| 7.41 | 0 |
| 9.41 | 0 |

CC(C)[C@@H](C)F and hydrogen cyanide (C#N), F···C

| distance (Å) | interaction energy (kJ/mol) |
| --- | --- |
| 2.65 | -7 |
| 2.85 | -17 |
| 3.05 | -20 |
| 3.25 | -18 |
| 3.45 | -16 |
| 3.75 | -13 |
| 4.05 | -10 |
| 4.55 | -6 |
| 5.05 | -4 |
| 6.05 | -2 |
| 7.05 | -1 |
| 9.05 | -1 |

CC[C@@H](O)OC and benzene (c1ccccc1), O···C

| distance (Å) | interaction energy (kJ/mol) |
| --- | --- |
| 2.93 | -7 |
| 3.13 | -15 |
| 3.33 | -17 |
| 3.53 | -16 |
| 3.73 | -14 |
| 4.03 | -11 |
| 4.33 | -8 |
| 4.83 | -5 |
| 5.33 | -3 |
| 6.33 | -1 |
| 7.33 | -1 |
| 9.33 | 0 |

N/N=C/CO and formaldehyde (C=O), C···C

| distance (Å) | interaction energy (kJ/mol) |
| --- | --- |
| 3.04 | -11 |
| 3.24 | -19 |
| 3.44 | -21 |
| 3.64 | -19 |
| 3.84 | -17 |
| 4.14 | -14 |
| 4.44 | -11 |
| 4.94 | -7 |
| 5.44 | -5 |
| 6.44 | -2 |
| 7.44 | -1 |
| 9.44 | -1 |